Geometry, computed (isolated molecules, Å, at the energy minimum):

19
C8H9NO
H -0.3981 -0.0490 1.4807
H 0.1994 1.3012 -2.5297
C 1.3875 -2.5029 0.2076
C 0.3389 -1.7727 -0.1663
H -0.7807 3.5034 -1.9378
C -1.1646 2.9616 0.1065
H 0.3960 -4.0217 1.1097
C -0.7072 2.7276 -1.1889
H -1.5943 3.9171 0.3693
C -0.1573 1.5022 -1.5301
H -0.6872 -2.0108 0.0896
C -0.0561 0.5005 -0.5670
H 2.3803 -2.1873 -0.0808
O 0.5184 -0.6717 -0.9783
C -0.5014 0.7213 0.7312
C -1.0597 1.9559 1.0567
H 1.9655 -4.3629 0.7377
H -1.4050 2.1280 2.0665
N 1.3253 -3.6400 1.0237
SMILES: N/C=C/Oc1ccccc1

19
C8H9NO
H -1.5467 -2.1558 1.7975
O -0.9290 -0.7584 -0.0762
H 0.0272 1.6095 0.7763
C 2.5978 1.0075 -1.3615
C -2.6095 -0.4682 1.5274
C 0.9953 -0.7957 -1.4157
H 3.5212 1.4485 -1.7071
H -3.4319 0.1088 1.9215
H 0.6523 -1.7490 -1.7906
N -2.4237 -1.7386 2.0671
C 0.2173 -0.1240 -0.4763
H 2.1304 2.6221 -0.0306
C -1.9107 0.0212 0.5031
C 0.6227 1.1057 0.0296
H -2.5700 -1.7890 3.0610
C 1.8147 1.6661 -0.4238
H 2.7833 -0.7512 -2.5830
C 2.1827 -0.2287 -1.8520
H -2.1235 0.9693 0.0334
SMILES: N/C=C\Oc1ccccc1

33
C11H16N2O3S
H 0.0552 -3.6829 -3.2608
H 1.4810 -3.4482 -1.2422
C 0.5288 -0.3349 -3.2218
H -2.2372 1.4412 0.7693
C 0.2380 1.5206 0.5021
C 1.2009 -2.5785 -1.8215
C -1.9038 0.4271 0.5272
C 0.4005 -2.7071 -2.9527
C 0.0602 -1.5657 -3.6652
O -0.5608 0.4366 0.0609
H 1.0662 2.3095 2.2850
H 0.4769 0.6431 3.8256
C 0.0638 0.4578 2.8337
H -0.0534 2.4288 -0.0297
S 1.9944 1.1955 -1.4665
H 0.2934 0.5931 -3.7193
H -0.5607 -1.6301 -4.5471
H -1.9642 0.8170 3.4035
H -2.5120 0.0716 -0.3040
H -0.6780 2.3839 2.2407
N 1.6021 1.2380 0.1184
H -3.1062 -0.6864 1.8996
C -1.3815 -0.0139 2.9944
O 3.4117 1.0832 -1.5284
C 1.3229 -0.3329 -2.0863
H -1.6073 -1.4659 1.4167
H -1.4193 -0.8117 3.7380
H 0.6671 -0.3374 2.3873
C -2.0441 -0.5098 1.7137
H 2.0291 0.4609 0.6092
N 1.6655 -1.4082 -1.3854
O 1.2950 2.2619 -2.1072
C 0.1759 1.7439 2.0126
SMILES: O=S(=O)(N[C@@H]1CCCCCO1)c1ccccn1